## Calculated heats of reaction (gas phase, 298.15 K, ±0.03 eV)

reaction                                                                                          type                                                               ΔH (eV)  Gibbs energy of reaction (eV)
C#CCCC(N)=O + nitrogen (N#N) → C#CCCC(=O)N=[N+]=[N-] + hydrogen ([H][H])                          reverse of the reduction of the azide with hydrogen                3.601    3.720
C#CCCC(=O)n1ccnn1 → C#CCCC(=O)N=[N+]=[N-] + acetylene (C#C)                                       reverse of the addition of acetylene to the azide                  2.602    2.052
C=CCCC(=O)N=[N+]=[N-] → C#CCCC(=O)N=[N+]=[N-] + hydrogen ([H][H])                                 reverse of the hydrogenation of the C#C bond to C=C                1.745    1.345
ethylacetylene (C#CCC) + CC(=O)N=[N+]=[N-] → C#CCCC(=O)N=[N+]=[N-] + methane (C)                  reverse of the exchange of groups with methane                     -0.099   -0.004
C#CCC(Cl)C(=O)N=[N+]=[N-] + hydrogen chloride (Cl) → C#CCCC(=O)N=[N+]=[N-] + chlorine (ClCl)      reverse of the chlorination of a saturated carbon                  1.086    1.047
C#CC(Cl)CC(=O)N=[N+]=[N-] + hydrogen chloride (Cl) → C#CCCC(=O)N=[N+]=[N-] + chlorine (ClCl)      reverse of the chlorination of a saturated carbon                  1.102    1.060
C#CCCN=C=O + nitrogen (N#N) → C#CCCC(=O)N=[N+]=[N-]                                               reverse of the rearrangement of the acyl azide to the isocyanate   2.347    2.805
acetylene (C#C) + CCCC(=O)N=[N+]=[N-] → C#CCCC(=O)N=[N+]=[N-] + methane (C)                       reverse of the exchange of groups with methane                     -0.284   -0.301
isobutene (C=C(C)C) + CC(=O)N=[N+]=[N-] → C=C(C)CC(=O)N=[N+]=[N-] + methane (C)                   reverse of the exchange of groups with methane                     -0.056   0.038
C=C(CCl)CC(=O)N=[N+]=[N-] + hydrogen chloride (Cl) → C=C(C)CC(=O)N=[N+]=[N-] + chlorine (ClCl)    reverse of the chlorination of a saturated carbon                  1.211    1.176
C=C(C)CC + [N-]=[N+]=NC=O → C=C(C)CC(=O)N=[N+]=[N-] + methane (C)                                 reverse of the exchange of groups with methane                     -0.419   -0.341
CC(C)(Br)CC(=O)N=[N+]=[N-] → C=C(C)CC(=O)N=[N+]=[N-] + hydrogen bromide (Br)                      reverse of the addition of hydrogen bromide to the C=C bond        0.804    0.307
C=C(C)CN=C=O + nitrogen (N#N) → C=C(C)CC(=O)N=[N+]=[N-]                                           reverse of the rearrangement of the acyl azide to the isocyanate   2.336    2.819
CC(CBr)CC(=O)N=[N+]=[N-] → C=C(C)CC(=O)N=[N+]=[N-] + hydrogen bromide (Br)                        reverse of the addition of hydrogen bromide to the C=C bond        0.723    0.232
C=C(C)C(Cl)C(=O)N=[N+]=[N-] + hydrogen chloride (Cl) → C=C(C)CC(=O)N=[N+]=[N-] + chlorine (ClCl)  reverse of the chlorination of a saturated carbon                  1.090    1.065
C=C(C)CC(=O)n1ccnn1 → C=C(C)CC(=O)N=[N+]=[N-] + acetylene (C#C)                                   reverse of the addition of acetylene to the azide                  2.611    2.055
acetaldehyde (CC=O) + CCC(=O)N=[N+]=[N-] → CC(=O)CC(=O)N=[N+]=[N-] + methane (C)                  reverse of the exchange of groups with methane                     -0.273   -0.191
COC(C)(O)CC(=O)N=[N+]=[N-] → CC(=O)CC(=O)N=[N+]=[N-] + methanol (CO)                              reverse of the addition of methanol to the carbonyl group          0.561    -0.061
[N-]=[N+]=NC(=O)CC(=O)CCl + hydrogen chloride (Cl) → CC(=O)CC(=O)N=[N+]=[N-] + chlorine (ClCl)    reverse of the chlorination of a saturated carbon                  1.115    1.064
CC(O)(C#N)CC(=O)N=[N+]=[N-] → CC(=O)CC(=O)N=[N+]=[N-] + hydrogen cyanide (C#N)                    reverse of the addition of hydrogen cyanide to the carbonyl group  0.588    0.047
CC(O)(O)CC(=O)N=[N+]=[N-] → CC(=O)CC(=O)N=[N+]=[N-] + water (O)                                   reverse of the hydration of the carbonyl group                     0.406    -0.151
CC(=O)C(Cl)C(=O)N=[N+]=[N-] + hydrogen chloride (Cl) → CC(=O)CC(=O)N=[N+]=[N-] + chlorine (ClCl)  reverse of the chlorination of a saturated carbon                  1.023    0.989
CC(CC(=O)N=[N+]=[N-])=NO + water (O) → CC(=O)CC(=O)N=[N+]=[N-] + hydroxylamine (NO)               reverse of the oxime formation                                     0.525    0.452
ethane (CC) + [N-]=[N+]=NC(=O)CC=O → CC(=O)CC(=O)N=[N+]=[N-] + methane (C)                        reverse of the exchange of groups with methane                     -0.447   -0.416